Tautomers (calculated, isolated molecules, 298.15 K, machine-learned potential, ±0.016 eV)

tautomer A: tautomer B; ΔH (A to B) (eV); ΔG (A to B) (eV); B at equilibrium (%)
CCCOCOC(C)=O: C=C(O)OCOCCC; 1.083; 1.137; <1
CCOCC(=O)OC: CCOC=C(O)OC; 1.080; 1.086; <1
CCOCC(C)=O: C=C(O)COCC; 0.467; 0.498; <1
CCOCC(C)=O: CCOC=C(C)O; 0.307; 0.325; <1
CCOCC(N)=O: CCOC=C(N)O; 1.125; 1.131; <1
CCOCC(N)=O: CCOCC(=N)O; 0.530; 0.548; <1
CCOCC=O: CCOC=CO; 0.216; 0.230; <1
CCOC[N+](=O)[O-]: CCOC=[N+]([O-])O; 0.626; 0.631; <1
CN(C)COCC(=O)O: CN(C)COC=C(O)O; 1.098; 1.039; <1
CN(C)COCC(N)=O: CN(C)COCC(=N)O; 0.526; 0.547; <1
CN(C)COCC(N)=O: CN(C)COC=C(N)O; 0.938; 0.999; <1
CN(C)COC[N+](=O)[O-]: CN(C)COC=[N+]([O-])O; 0.575; 0.570; <1
COC(=O)COCBr: COC(O)=COCBr; 1.136; 1.143; <1
COC(=O)COCCO: COC(O)=COCCO; 1.126; 1.096; <1
COC(=O)COCCl: COC(O)=COCCl; 1.129; 1.139; <1